Computed bonds broken and formed (gas phase, 298.15 K, bond dissociation enthalpies in kcal/mol, ±0.6 kcal/mol)

CC(=O)OCOC(=O)CC(F)(F)F + C (methane) → CCOC(=O)CC(F)(F)F + CC(=O)O (acetic acid)
Broken: C-O in CC(=O)OCOC(=O)CC(F)(F)F 89.8, C-H in C (methane) 104.7
Formed: C-C in CCOC(=O)CC(F)(F)F 91.0, O-H in CC(=O)O (acetic acid) 109.3
ΔH = 194.5 - 200.3 = -5.8 kcal/mol

CCc1ccc2c(C=O)c[nH]c2c1 + N (ammonia) → CCN (ethylamine) + O=Cc1c[nH]c2ccccc12
Broken: C-C in CCc1ccc2c(C=O)c[nH]c2c1 102.4, N-H in N (ammonia) 107.2
Formed: C-N in CCN (ethylamine) 85.1, C-H in O=Cc1c[nH]c2ccccc12 113.0
ΔH = 209.6 - 198.1 = 11.5 kcal/mol

CC(=O)Oc1cccnc1O + C (methane) → COc1ncccc1OC(C)=O + [H][H] (hydrogen)
Broken: O-H in CC(=O)Oc1cccnc1O 94.3, C-H in C (methane) 104.7
Formed: O-C in COc1ncccc1OC(C)=O 71.3, H-H in [H][H] (hydrogen) 104.1
ΔH = 199.0 - 175.4 = 23.6 kcal/mol